Enthalpies of isomers of C6H11F2NO, calculated (gas phase, 298.15 K, from a machine-learned potential, ±1.9 kJ/mol)

isomer: relative enthalpy (kJ/mol)
CC(C)C/C(=N\O)C(F)F: 151
CC(=O)C[C@H](N)CC(F)F: 0
CC(C)/C(CC(F)F)=N/O: 137
C=C(C)C[C@](N)(O)C(F)F: 39
CN(C)[C@H](O)/C=C/C(F)F: 120
CN(C)C/C(O)=C/C(F)F: 96